Deprotonation enthalpies of C=CCOC(=O)CCl (computed, gas phase, 298.15 K, ±0.5 kcal/mol)

ion formed         atom  deprotonation enthalpy (kcal/mol)
C=CCOC(=O)[CH-]Cl  C     359.4